Car cut from table salt, Na31Cl31, calculated

Root-mean-square spreads of the atoms along three axes (Å): as cut 4.3 × 4.2 × 2.5, relaxed 4.2 × 3.0 × 2.7

Energy released: 13.4 eV, ±2%

---

Mushroom cut from diamond, C27H30, heated, 1.5 ps at each temperature

| temperature (K) | bonds left from before heating | pieces | outcome |
| --- | --- | --- | --- |
| 300 | 100% | 1 | holds its shape |
| 700 | 100% | 1 | holds its shape |
| 1100 | 100% | 1 | holds its shape |
| 1600 | 100% | 1 | holds its shape |
| 2200 | 100% | 1 | holds its shape |

Relaxed (Å):
C (-3.54, -1.76, 5.37); C (-2.70, -2.62, 4.41); C (-2.62, -0.91, 6.25); C (-1.78, -3.55, 5.21); C (-1.82, -1.72, 3.55); C (-1.71, -1.85, 7.05); C (-1.74, -0.02, 5.38); C (-0.89, -2.72, 6.11); C (-0.88, -0.87, 4.42); C (-0.61, -1.22, 7.92); C (-0.85, 0.86, 6.27); C (-0.05, -3.50, 7.10); C (0.05, -1.76, 5.30); C (-0.07, 0.06, 3.54); C (0.02, -0.04, 7.14); C (0.07, 1.73, 5.39); C (0.94, -4.38, 6.36); C (1.23, -2.45, 4.57); C (0.54, -2.34, 7.95); C (0.91, -0.83, 6.22); C (0.88, 0.87, 4.41); C (1.86, -3.52, 5.51); C (1.71, -1.70, 7.18); C (1.76, -0.10, 5.21); C (2.69, -2.63, 6.43); C (2.35, -1.32, 4.48); C (3.48, -1.84, 5.39); H (-4.20, -1.11, 4.80); H (-4.17, -2.41, 5.99); H (-3.37, -3.21, 3.78); H (-3.22, -0.29, 6.92); H (-1.20, -4.16, 4.51); H (-2.37, -4.23, 5.83); H (-1.23, -2.33, 2.86); H (-2.43, -1.05, 2.95); H (-2.34, -2.51, 7.67); H (-2.38, 0.63, 4.77); H (-0.96, -0.94, 8.91); H (-1.49, 1.50, 6.88); H (-0.71, -4.11, 7.71); H (0.48, -0.51, 2.79); H (-0.75, 0.73, 2.99); H (0.63, 0.58, 7.81); H (0.75, 2.30, 6.03); H (-0.53, 2.45, 4.83); H (0.39, -5.10, 5.75); H (1.55, -4.96, 7.05); H (0.96, -2.87, 3.60); H (0.80, -2.66, 8.96); H (1.51, 1.51, 3.79); H (2.53, -4.16, 4.93); H (2.28, -1.04, 7.84); H (2.55, 0.47, 5.70); H (3.32, -3.20, 7.12); H (2.67, -1.12, 3.46); H (4.08, -1.02, 5.79); H (4.15, -2.52, 4.86)